## Conformers (calculated, gas phase, atoms numbered as in the SMILES, hydrogens last, from a machine-learned potential, ±0.1 kcal/mol)

### Nc1ccc(/C=C\C=C\c2ccc(F)cc2)cc1

conformer: shape | relative energy (kcal/mol)
1: H19-N1-C2-C3 -157°; C4-C5-C6-C7 146°; C6-C7-C8-C9 174°; C8-C9-C10-C11 -177° | 0.00
2: H19-N1-C2-C3 -157°; C4-C5-C6-C7 37°; C6-C7-C8-C9 -172°; C8-C9-C10-C11 10° | 0.01
3: H19-N1-C2-C3 -156°; C4-C5-C6-C7 -38°; C6-C7-C8-C9 177°; C8-C9-C10-C11 -170° | 0.02
4: H19-N1-C2-C3 26°; C4-C5-C6-C7 145°; C6-C7-C8-C9 -37°; C8-C9-C10-C11 9° | 4.17
5: H19-N1-C2-C3 -26°; C4-C5-C6-C7 -35°; C6-C7-C8-C9 -37°; C8-C9-C10-C11 170° | 4.18

### N=C(CO)OCC(N)=O

1: N1-C2-C3-O4 6°; C2-C3-O4-H13 84°; N1-C2-O5-C6 10°; C2-O5-C6-C7 -90°; O5-C6-C7-N8 59°; hydrogen bond N1-H···O4 2.29 Å; hydrogen bond N8-H···N1 2.08 Å | 0.00
2: N1-C2-C3-O4 2°; C2-C3-O4-H13 -179°; N1-C2-O5-C6 8°; C2-O5-C6-C7 -90°; O5-C6-C7-N8 59°; hydrogen bond N1-H···O4 2.19 Å; hydrogen bond N8-H···N1 2.08 Å | 0.08
3: N1-C2-C3-O4 6°; C2-C3-O4-H13 80°; N1-C2-O5-C6 2°; C2-O5-C6-C7 179°; O5-C6-C7-N8 -1° | 0.33
4: N1-C2-C3-O4 -2°; C2-C3-O4-H13 177°; N1-C2-O5-C6 0°; C2-O5-C6-C7 178°; O5-C6-C7-N8 -3°; hydrogen bond N1-H···O4 2.21 Å | 0.59
5: N1-C2-C3-O4 1°; C2-C3-O4-H13 -1°; N1-C2-O5-C6 1°; C2-O5-C6-C7 179°; O5-C6-C7-N8 0°; hydrogen bond O4-H···N1 2.04 Å | 1.12

### COC(=O)/C=C/C=C/c1ccco1

1: C1-O2-C3-O4 0°; O2-C3-C5-C6 180°; C5-C6-C7-C8 180°; C7-C8-C9-C10 -180° | 0.00
2: C1-O2-C3-O4 0°; O2-C3-C5-C6 -180°; C5-C6-C7-C8 180°; C7-C8-C9-C10 0° | 1.29
3: C1-O2-C3-O4 0°; O2-C3-C5-C6 0°; C5-C6-C7-C8 -180°; C7-C8-C9-C10 0° | 1.90
4: C1-O2-C3-O4 0°; O2-C3-C5-C6 -180°; C5-C6-C7-C8 22°; C7-C8-C9-C10 -178° | 3.29
5: C1-O2-C3-O4 0°; O2-C3-C5-C6 179°; C5-C6-C7-C8 24°; C7-C8-C9-C10 6° | 4.62